## Computed reaction energies (isolated molecules, 298.15 K, ±0.8 kcal/mol)

reaction,ΔH (kcal/mol)
C=CC(Cl)NC(=O)c1ccccc1 + O (water) -> C=CC(N)Cl + O=C(O)c1ccccc1 (benzoic acid),0.6
C=CC(Cl)NC(=O)c1ccccc1 + O (water) -> O=C(NC(Cl)CCO)c1ccccc1,-13.1
C=CC(Cl)NC(=O)c1ccccc1 + C (methane) -> C=C (ethylene) + CC(Cl)NC(=O)c1ccccc1,3.2
C=CC(Cl)NC(=O)c1ccccc1 + ClCl (chlorine) -> C=CC(Cl)NC(=O)c1ccc(Cl)cc1 + Cl (hydrogen chloride),-28.5
CC(=O)NCOC(=O)NCC#N + ClCl (chlorine) -> N#CCNC(=O)OCNC(=O)CCl + Cl (hydrogen chloride),-25.9
CC(=O)NCOC(=O)NCC#N + O (water) -> CC(=O)NCOC(=O)NCC(N)=O,-19.1
CC(=O)NCOC(=O)NCC#N + O (water) -> CC(=O)O (acetic acid) + N#CCNC(=O)OCN,4.6
CC(=O)NCOC(=O)NCC#N + C (methane) -> CC#N (acetonitrile) + CNC(=O)OCNC(C)=O,-1.6
CC(C)c1cnc(F)nc1 + O[N+](=O)[O-] (nitric acid) -> CC(C)c1cnc(F)nc1[N+](=O)[O-] + O (water),-24.2
CC(C)c1cnc(F)nc1 + ClCl (chlorine) -> CC(C)(Cl)c1cnc(F)nc1 + Cl (hydrogen chloride),-30.2
CC(C)c1cnc(F)nc1 + C (methane) -> CCC (propane) + Cc1cnc(F)nc1,3.8
CC(C)c1cnc(F)nc1 + ClCl (chlorine) -> CC(C)c1cnc(F)nc1Cl + Cl (hydrogen chloride),-30.2
ClCCC(Cc1ccccc1)C1CC1 + O (water) -> OCCC(Cc1ccccc1)C1CC1 + Cl (hydrogen chloride),7.7
ClCCC(Cc1ccccc1)C1CC1 + O[N+](=O)[O-] (nitric acid) -> O=[N+]([O-])c1ccccc1CC(CCCl)C1CC1 + O (water),-27.8
ClCCC(Cc1ccccc1)C1CC1 + C (methane) -> CCCCl + c1ccc(CCC2CC2)cc1,5.1
ClCCC(Cc1ccccc1)C1CC1 + ClCl (chlorine) -> ClCCC(Cc1ccc(Cl)cc1)C1CC1 + Cl (hydrogen chloride),-29.5
FC(F)(F)Oc1cccnc1 (3-trifluoromethoxypyridine) + O[N+](=O)[O-] (nitric acid) -> O=[N+]([O-])c1ncccc1OC(F)(F)F + O (water),-22.4
FC(F)(F)Oc1cccnc1 (3-trifluoromethoxypyridine) + ClCl (chlorine) -> FC(F)(F)Oc1ccc(Cl)nc1 + Cl (hydrogen chloride),-29.6
FC(F)(F)Oc1cccnc1 (3-trifluoromethoxypyridine) + O[N+](=O)[O-] (nitric acid) -> O=[N+]([O-])c1ccncc1OC(F)(F)F + O (water),-20.9
FC(F)(F)Oc1cccnc1 (3-trifluoromethoxypyridine) + ClCl (chlorine) -> FC(F)(F)Oc1cncc(Cl)c1 + Cl (hydrogen chloride),-27.6
CN(C)CC#CCc1ccccc1 + O[N+](=O)[O-] (nitric acid) -> CN(C)CC#CCc1ccc([N+](=O)[O-])cc1 + O (water),-30.8
CN(C)CC#CCc1ccccc1 + ClCl (chlorine) -> CN(C)CC#CCc1ccccc1Cl + Cl (hydrogen chloride),-30.1
CN(C)CC#CCc1ccccc1 + O[N+](=O)[O-] (nitric acid) -> CN(C)CC#CCc1ccccc1[N+](=O)[O-] + O (water),-28.0
CN(C)CC#CCc1ccccc1 + ClCl (chlorine) -> CN(C)CC#CC(Cl)c1ccccc1 + Cl (hydrogen chloride),-27.1